# Binding of pairs of molecules (computed, gas phase, best geometry found, against the relaxed molecules far apart, ±0.1 kcal/mol)

{"pair": "fluoride, [F-] with hydrogen, [H][H]", "energy_gained_on_contact_kcal_per_mol": 6.8, "closest_contact": "F···H 1.74 Å"}
{"pair": "CC(=S)[N+](=O)[O-] with benzonitrile, N#Cc1ccccc1", "energy_gained_on_contact_kcal_per_mol": 7.1, "closest_contact": "O···H 2.38 Å"}
{"pair": "C=CC(=C)N with ammonia, N", "energy_gained_on_contact_kcal_per_mol": 4.9, "closest_contact": "H···N 2.17 Å"}
{"pair": "S=CC1CC1 with OC=O", "energy_gained_on_contact_kcal_per_mol": 9.5, "closest_contact": "H···O 2.22 Å"}
{"pair": "CC[C@@H](C)OC with chlorobenzene, Clc1ccccc1", "energy_gained_on_contact_kcal_per_mol": 4.5, "closest_contact": "H···H 2.84 Å"}
{"pair": "C=C(C)C#N with hydrogen cyanide, C#N", "energy_gained_on_contact_kcal_per_mol": 5.1, "closest_contact": "N···H 2.51 Å"}
{"pair": "OB(O)CO[SiH3] with acetonitrile, CC#N", "energy_gained_on_contact_kcal_per_mol": 4.7, "closest_contact": "H···N 1.99 Å"}
{"pair": "CCC[P@@H]Br with ethylene, C=C", "energy_gained_on_contact_kcal_per_mol": 2.2, "closest_contact": "H···H 2.69 Å"}
{"pair": "N/C=C/C[SiH3] with toluene, Cc1ccccc1", "energy_gained_on_contact_kcal_per_mol": 5.2, "closest_contact": "H···H 2.52 Å"}
{"pair": "OCN=C=S with toluene, Cc1ccccc1", "energy_gained_on_contact_kcal_per_mol": 8.0, "closest_contact": "H···C 2.43 Å"}
{"pair": "C1=CNCC1 with hydrogen fluoride, F", "energy_gained_on_contact_kcal_per_mol": 11.9, "closest_contact": "N···H 1.68 Å"}
{"pair": "CC(=C=O)C#N with ethane, CC", "energy_gained_on_contact_kcal_per_mol": 2.0, "closest_contact": "H···H 2.68 Å"}